Bonds broken and formed (computed, isolated molecules, 298.15 K, bond dissociation enthalpies in kJ/mol, ±2 kJ/mol)

CC(CC=O)C(C)(C)C + chlorine, ClCl → hydrogen chloride, Cl + CC(C(Cl)C=O)C(C)(C)C; broken H-C in CC(CC=O)C(C)(C)C 374.5, Cl-Cl in chlorine, ClCl 242.0; formed H-Cl in hydrogen chloride, Cl 431.1, C-Cl in CC(C(Cl)C=O)C(C)(C)C 298.7; ΔH 616.5 - 729.8 = -113.3 kJ/mol

CC(CC=O)C(F)(F)F + ammonia, N → formamide, NC=O + CC(C)C(F)(F)F; broken C-C in CC(CC=O)C(F)(F)F 353.1, N-H in ammonia, N 448.6; formed C-N in formamide, NC=O 416.0, C-H in CC(C)C(F)(F)F 430.7; ΔH 801.7 - 846.7 = -45.0 kJ/mol

CC(CC=O)C(N)=O + hydrogen chloride, Cl → CC(Cl)CC=O + formamide, NC=O; broken C-C in CC(CC=O)C(N)=O 365.9, Cl-H in hydrogen chloride, Cl 431.1; formed C-Cl in CC(Cl)CC=O 353.6, C-H in formamide, NC=O 392.6; ΔH 797.0 - 746.2 = 50.8 kJ/mol

CC(CC=O)C1CO1 + hydrogen chloride, Cl → CC(Cl)CC=O + ethylene oxide, C1CO1; broken C-C in CC(CC=O)C1CO1 398.7, Cl-H in hydrogen chloride, Cl 431.1; formed C-Cl in CC(Cl)CC=O 353.6, C-H in ethylene oxide, C1CO1 434.8; ΔH 829.8 - 788.4 = 41.4 kJ/mol

CC(CC=O)CC(=O)O + hydrogen peroxide, OO → CC(CC(=O)O)CC(=O)O + water, O; broken C-H in CC(CC=O)CC(=O)O 373.5, O-O in hydrogen peroxide, OO 209.5; formed C-O in CC(CC(=O)O)CC(=O)O 458.2, H-O in water, O 496.4; ΔH 583.0 - 954.6 = -371.6 kJ/mol

CC(CC=O)CC=O + hydrogen sulfide, S → O=CS + CC(C)CC=O; broken C-C in CC(CC=O)CC=O 350.8, S-H in hydrogen sulfide, S 380.5; formed C-S in O=CS 309.2, C-H in CC(C)CC=O 425.9; ΔH 731.3 - 735.1 = -3.8 kJ/mol

CC(CC=O)CCO + ammonia, N → CC(CN)CC=O + methanol, CO; broken C-C in CC(CC=O)CCO 369.7, N-H in ammonia, N 448.6; formed C-N in CC(CN)CC=O 362.7, C-H in methanol, CO 401.6; ΔH 818.3 - 764.3 = 54.0 kJ/mol